# Electron affinities of radicals, computed (isolated molecules, 298.15 K, machine-learned potential, ±3 kJ/mol)

radical,anion,electron affinity (kJ/mol)
COc1ccc(CC([CH]C#N)=NO)cc1,COc1ccc(CC([CH-]C#N)=NO)cc1,226
COc1ccc(CC(CC#N)=N[O])cc1,COc1ccc(CC(CC#N)=N[O-])cc1,214